**Computed bonds broken and formed (isolated molecules, 298.15 K, bond dissociation enthalpies in kcal/mol, from a machine-learned potential, ±0.5 kcal/mol)**

FC(F)(F)c1ccnc(C2CC2)c1 + hydrogen sulfide, S → FC(F)(F)c1ccnc(S)c1 + cyclopropane, C1CC1
Broken: C-C in FC(F)(F)c1ccnc(C2CC2)c1 112.0, S-H in hydrogen sulfide, S 90.9
Formed: C-S in FC(F)(F)c1ccnc(S)c1 85.3, C-H in cyclopropane, C1CC1 108.7
ΔH = 202.9 - 194.0 = 8.9 kcal/mol

ON=C(CC1CO1)C(F)(F)F + hydrogen chloride, Cl → ON=C(CCl)C(F)(F)F + ethylene oxide, C1CO1
Broken: C-C in ON=C(CC1CO1)C(F)(F)F 83.2, Cl-H in hydrogen chloride, Cl 103.0
Formed: C-Cl in ON=C(CCl)C(F)(F)F 67.5, C-H in ethylene oxide, C1CO1 103.9
ΔH = 186.2 - 171.4 = 14.8 kcal/mol

O=C(O)CC=C=CCO + methane, C → CC=C=CCO + acetic acid, CC(=O)O
Broken: C-C in O=C(O)CC=C=CCO 76.0, C-H in methane, C 104.7
Formed: C-C in CC=C=CCO 80.0, C-H in acetic acid, CC(=O)O 98.6
ΔH = 180.7 - 178.6 = 2.1 kcal/mol

CC(=O)NCC(=S)CF + hydrogen, [H][H] → CC(=O)NCC=S + fluoromethane, CF
Broken: C-C in CC(=O)NCC(=S)CF 85.7, H-H in hydrogen, [H][H] 104.1
Formed: C-H in CC(=O)NCC=S 93.6, C-H in fluoromethane, CF 101.0
ΔH = 189.8 - 194.6 = -4.8 kcal/mol